# Calculated conformers (gas phase, atoms numbered as in the SMILES, hydrogens last, ±0.004 eV)

## CCOc1nnc(/N=C\[C@@H](C#N)[C@](CC)(CC=O)c2cnsn2)o1

conformer,shape,relative energy (eV)
1,C1-C2-O3-C4 80°; C2-O3-C4-N5 1°; N6-C7-N8-C9 12°; N8-C9-C10-C11 121°; C9-C10-C13-C14 -174°,0.000
2,C1-C2-O3-C4 -177°; C2-O3-C4-N5 -1°; N6-C7-N8-C9 27°; N8-C9-C10-C11 93°; C9-C10-C13-C14 -45°,0.067
3,C1-C2-O3-C4 180°; C2-O3-C4-N5 -1°; N6-C7-N8-C9 22°; N8-C9-C10-C11 126°; C9-C10-C13-C14 72°,0.076
4,C1-C2-O3-C4 80°; C2-O3-C4-N5 2°; N6-C7-N8-C9 29°; N8-C9-C10-C11 94°; C9-C10-C13-C14 -44°,0.076
5,C1-C2-O3-C4 -82°; C2-O3-C4-N5 -3°; N6-C7-N8-C9 146°; N8-C9-C10-C11 146°; C9-C10-C13-C14 -45°,0.125

## NCC(=O)c1cccc(Cc2ccccc2)c1

conformer,shape,relative energy (eV)
1,H18-N1-C2-C3 55°; N1-C2-C3-O4 0°; C2-C3-C5-C6 179°; C8-C9-C10-C11 -144°; C9-C10-C11-C12 -106°,0.000
2,H18-N1-C2-C3 -58°; N1-C2-C3-O4 0°; C2-C3-C5-C6 -179°; C8-C9-C10-C11 123°; C9-C10-C11-C12 116°,0.004
3,H18-N1-C2-C3 -58°; N1-C2-C3-O4 0°; C2-C3-C5-C6 -2°; C8-C9-C10-C11 -78°; C9-C10-C11-C12 -76°,0.013
4,H18-N1-C2-C3 56°; N1-C2-C3-O4 -1°; C2-C3-C5-C6 -177°; C8-C9-C10-C11 -53°; C9-C10-C11-C12 116°,0.016
5,H18-N1-C2-C3 55°; N1-C2-C3-O4 -1°; C2-C3-C5-C6 1°; C8-C9-C10-C11 -115°; C9-C10-C11-C12 -109°,0.019

## CS(=O)(=O)OCCO

conformer,shape,relative energy (eV)
1,C1-S2-O5-C6 -163°; S2-O5-C6-C7 -56°; O5-C6-C7-O8 -53°; C6-C7-O8-H16 78°; hydrogen bond O8-H···O3 2.17 Å,0.000
2,C1-S2-O5-C6 113°; S2-O5-C6-C7 -89°; O5-C6-C7-O8 61°; C6-C7-O8-H16 39°; hydrogen bond O8-H···O4 2.24 Å,0.019
3,C1-S2-O5-C6 178°; S2-O5-C6-C7 175°; O5-C6-C7-O8 64°; C6-C7-O8-H16 -60°,0.068
4,C1-S2-O5-C6 89°; S2-O5-C6-C7 -126°; O5-C6-C7-O8 71°; C6-C7-O8-H16 -174°,0.074

## O=C(O)C/C=C/C(=O)CB(O)O

conformer,shape,relative energy (eV)
1,O1-C2-O3-H13 1°; O1-C2-C4-C5 -125°; C2-C4-C5-C6 118°; C5-C6-C7-O8 1°; C6-C7-C9-B10 152°; hydrogen bond O11-H···O8 1.89 Å,0.000
2,O1-C2-O3-H13 1°; O1-C2-C4-C5 -74°; C2-C4-C5-C6 -120°; C5-C6-C7-O8 2°; C6-C7-C9-B10 -150°; hydrogen bond O12-H···O8 1.89 Å,0.021
3,O1-C2-O3-H13 0°; O1-C2-C4-C5 156°; C2-C4-C5-C6 115°; C5-C6-C7-O8 -172°; C6-C7-C9-B10 76°,0.123
4,O1-C2-O3-H13 1°; O1-C2-C4-C5 -123°; C2-C4-C5-C6 119°; C5-C6-C7-O8 0°; C6-C7-C9-B10 141°; hydrogen bond O12-H···O8 1.91 Å,0.134
5,O1-C2-O3-H13 0°; O1-C2-C4-C5 -23°; C2-C4-C5-C6 76°; C5-C6-C7-O8 -26°; C6-C7-C9-B10 -71°; hydrogen bond O12-H···O1 2.10 Å,0.220

## CC(C)(C)[C@@H]1C(=O)N[C@@H]1c1ccco1

conformer,shape,relative energy (eV)
1,C1-C2-C5-C6 44°; N8-C9-C10-C11 -11°,0.000
2,C1-C2-C5-C6 -68°; N8-C9-C10-C11 159°,0.035

## COC(=O)c1cccc(C(=O)NCO)c1

conformer,shape,relative energy (eV)
1,C1-O2-C3-O4 0°; O2-C3-C5-C6 1°; C8-C9-C10-O11 -17°; C9-C10-N12-C13 -176°; C10-N12-C13-O14 64°; hydrogen bond O14-H···O11 2.28 Å,0.000
2,C1-O2-C3-O4 0°; O2-C3-C5-C6 -179°; C8-C9-C10-O11 19°; C9-C10-N12-C13 175°; C10-N12-C13-O14 -65°,0.011
3,C1-O2-C3-O4 0°; O2-C3-C5-C6 0°; C8-C9-C10-O11 -158°; C9-C10-N12-C13 175°; C10-N12-C13-O14 -64°; hydrogen bond O14-H···O11 2.30 Å,0.048